## Calculated reaction enthalpies from bond strengths (gas phase, 298.15 K, bond dissociation enthalpies in kJ/mol, ±2 kJ/mol)

COCCC(N)=S + F → NF + COCCC=S: ΔH 316.2 kJ/mol
  broken: N-C in COCCC(N)=S 422.4, F-H in F 570.3
  formed: N-F in NF 291.8, C-H in COCCC=S 384.7

CSC(=S)CC=O + ClCl → Cl + CSC(=S)C(Cl)C=O: ΔH -104.8 kJ/mol
  broken: H-C in CSC(=S)CC=O 343.4, Cl-Cl in ClCl 242.0
  formed: H-Cl in Cl 431.1, C-Cl in CSC(=S)C(Cl)C=O 259.1